Bonds broken and formed (computed, gas phase, 298.15 K, bond dissociation enthalpies in kJ/mol, ±2 kJ/mol):

COC(=O)N1CCC(S)CC1 + ammonia, N → COC(N)=O + SC1CCNCC1
Broken: C-N in COC(=O)N1CCC(S)CC1 406.4, N-H in ammonia, N 448.6
Formed: C-N in COC(N)=O 435.9, N-H in SC1CCNCC1 400.3
ΔH = 855.0 - 836.2 = 18.8 kJ/mol

OC1CCCCC1O + hydrogen sulfide, S → OC1CCCCC1S + water, O
Broken: C-O in OC1CCCCC1O 410.7, S-H in hydrogen sulfide, S 380.5
Formed: C-S in OC1CCCCC1S 324.9, O-H in water, O 496.4
ΔH = 791.2 - 821.3 = -30.1 kJ/mol